Proton affinities (computed, isolated molecules, 298.15 K, ±2 kJ/mol)

COCCC(C)S:

ion formed: atom; proton affinity (kJ/mol)
C[OH+]CCC(C)S: O; 871
COCCC(C)[SH2+]: S; 818

CC(=O)ON=CCCO:

CC(=O)O[NH+]=CCCO: N; 903
CC(=[OH+])ON=CCCO: O; 870
CC(=O)[OH+]N=CCCO: O; 759

CC(=O)OC1CN1CF:

CC(=O)OC1C[NH+]1CF: N; 882
CC(=O)[OH+]C1CN1CF: O; 746

OCc1ccnc(F)n1:

OCc1ccnc(F)[nH+]1: N; 880
OCc1cc[nH+]c(F)n1: N; 872

O=C1C=CC(=O)C(F)=C1:

O=C1C=CC(=[OH+])C=C1F: O; 787
O=C1C=CC(=[OH+])C(F)=C1: O; 780